Calculated geometry (gas phase, Å, at the energy minimum)

Cc1ccc(C(=S)Cc2ccccc2)cc1, C15H14S

Rotational constants (GHz): 0.642, 0.333, 0.253

30
Cc1ccc(C(=S)Cc2ccccc2)cc1
C 3.3918 -2.7176 1.3409
C 2.1697 -2.2371 0.6142
C 1.0161 -3.0221 0.5499
C -0.1189 -2.5749 -0.1037
C -0.1461 -1.3170 -0.7198
C -1.3508 -0.8476 -1.4320
S -2.6525 -1.7999 -1.7014
C -1.3725 0.5872 -1.9093
C -1.4209 1.5875 -0.7735
C -0.6267 2.7321 -0.8048
C -0.6967 3.6747 0.2157
C -1.5625 3.4791 1.2853
C -2.3572 2.3383 1.3254
C -2.2878 1.3998 0.3027
C 1.0080 -0.5265 -0.6466
C 2.1452 -0.9845 0.0041
H 3.4293 -3.8047 1.3677
H 4.2998 -2.3522 0.8644
H 3.3922 -2.3591 2.3712
H 1.0120 -3.9990 1.0159
H -1.0034 -3.1938 -0.1510
H -2.2481 0.7101 -2.5442
H -0.4915 0.7827 -2.5242
H 0.0496 2.8896 -1.6361
H -0.0745 4.5578 0.1755
H -1.6168 4.2080 2.0812
H -3.0335 2.1785 2.1534
H -2.9097 0.5148 0.3389
H 1.0294 0.4541 -1.0972
H 3.0271 -0.3582 0.0374

C=C[C@H]1O[C@H]1S, C4H6OS

Rotational constants (GHz): 4.613, 2.313, 1.837

12
C=C[C@H]1O[C@H]1S
C -1.2351 -0.6090 -1.0998
C -1.0273 -0.4018 0.1998
C 0.3009 -0.4769 0.8405
O 1.4272 -0.7512 -0.0023
C 1.3586 0.5249 0.6188
S 1.2014 1.9859 -0.3739
H -0.4115 -0.8534 -1.7559
H -2.2278 -0.5496 -1.5202
H -1.8540 -0.1765 0.8626
H 0.3251 -1.0018 1.7907
H 2.0886 0.6815 1.4049
H 0.0542 1.6279 -0.9651